Computed tautomers (gas phase, 298.15 K, ±0.9 kcal/mol)

tautomer A                                     tautomer B                                 ΔH (A to B) (kcal/mol)  ΔG (A to B) (kcal/mol)
CS(=O)(=O)C(C(O)=C(O)Nc1cnccn1)c1nnc[nH]1      CS(=O)(=O)C(c1ncn[nH]1)C(O)C(=O)Nc1cnccn1  -22.9                   -22.9
CS(=O)(=O)C(C(=O)C(O)N=c1cncc[nH]1)c1ncn[nH]1  CS(=O)(=O)C(c1ncn[nH]1)C(O)C(=O)Nc1cnccn1  -28.7                   -28.2
CS(=O)(=O)C(C(O)=C(O)Nc1cnccn1)c1ncn[nH]1      CS(=O)(=O)C(c1ncn[nH]1)C(O)C(=O)Nc1cnccn1  -18.6                   -18.4
CS(=O)(=O)C(C(O)=C(O)N=c1cncc[nH]1)c1ncn[nH]1  CS(=O)(=O)C(c1ncn[nH]1)C(O)C(=O)Nc1cnccn1  -27.0                   -26.8